Calculated proton affinities (isolated molecules, 298.15 K, from a machine-learned potential, ±2 kJ/mol)

CS(=O)(=O)c1oc(N)cc1C(N)=O

ion formed: atom | proton affinity (kJ/mol)
CS(=O)(=O)c1oc(N)cc1C(N)=[OH+]: O | 919.3
CS(=O)(=O)c1oc([NH3+])cc1C(N)=O: N | 807.0

CSc1cc(C(C)(C)C)c(C(F)(F)F)o1

C[SH+]c1cc(C(C)(C)C)c(C(F)(F)F)o1: S | 807.6

CSc1cc(C(F)(F)F)c(F)o1

C[SH+]c1cc(C(F)(F)F)c(F)o1: S | 775.7

CSc1cc(C(N)=O)c(C)o1

CSc1cc(C(N)=[OH+])c(C)o1: O | 894.0
C[SH+]c1cc(C(N)=O)c(C)o1: S | 815.7